## Conformers (calculated, isolated molecules, atoms numbered as in the SMILES, hydrogens last, ±0.4 kJ/mol)

### C[P@](CC(=O)O)[C@H]1C[C@H]2[C@@H]1C[C@H](N)N[C@@H]2Br

conformer	shape	ΔE (kJ/mol)
1	C1-P2-C3-C4 -39°; P2-C3-C4-O5 -79°; C3-C4-O6-H22 -178°; C1-P2-C7-C8 -176°; C11-C12-N13-H31 70°	0.0
2	C1-P2-C3-C4 78°; P2-C3-C4-O5 -80°; C3-C4-O6-H22 -177°; C1-P2-C7-C8 180°; C11-C12-N13-H31 -174°	27.2
3	C1-P2-C3-C4 87°; P2-C3-C4-O5 106°; C3-C4-O6-H22 179°; C1-P2-C7-C8 -179°; C11-C12-N13-H31 174°	27.4
4	C1-P2-C3-C4 179°; P2-C3-C4-O5 -94°; C3-C4-O6-H22 -179°; C1-P2-C7-C8 -70°; C11-C12-N13-H31 57°	30.9
5	C1-P2-C3-C4 -168°; P2-C3-C4-O5 2°; C3-C4-O6-H22 -178°; C1-P2-C7-C8 -59°; C11-C12-N13-H31 -57°; C8 on C9 axial; C7 on C10 axial; N13 on C12 equatorial; Br16 on C15 equatorial	31.4

### C[P@](CC(=O)O)[C@H]1C[C@@H]2[C@H]1C[C@H](N)N[C@H]2Br

conformer	shape	ΔE (kJ/mol)
1	C1-P2-C3-C4 77°; P2-C3-C4-O5 -80°; C3-C4-O6-H22 -177°; C1-P2-C7-C8 179°; C11-C12-N13-H31 76°	0.0
2	C1-P2-C3-C4 87°; P2-C3-C4-O5 103°; C3-C4-O6-H22 178°; C1-P2-C7-C8 176°; C11-C12-N13-H31 -42°	2.3
3	C1-P2-C3-C4 180°; P2-C3-C4-O5 22°; C3-C4-O6-H22 -179°; C1-P2-C7-C8 -176°; C11-C12-N13-H31 75°	4.5
4	C1-P2-C3-C4 79°; P2-C3-C4-O5 -83°; C3-C4-O6-H22 -176°; C1-P2-C7-C8 88°; C11-C12-N13-H31 -66°	7.9
5	C1-P2-C3-C4 -50°; P2-C3-C4-O5 -85°; C3-C4-O6-H22 3°; C1-P2-C7-C8 174°; C11-C12-N13-H31 76°	16.5

### C[P@](CC(=O)O)[C@H]1SCC[C@H]2CC[C@H]21

conformer	shape	ΔE (kJ/mol)
1	C1-P2-C3-C4 76°; P2-C3-C4-O5 -83°; C3-C4-O6-H20 -177°; C1-P2-C7-S8 172°	0.0
2	C1-P2-C3-C4 90°; P2-C3-C4-O5 104°; C3-C4-O6-H20 179°; C1-P2-C7-S8 59°	1.1
3	C1-P2-C3-C4 -60°; P2-C3-C4-O5 -116°; C3-C4-O6-H20 -179°; C1-P2-C7-S8 47°	5.1
4	C1-P2-C3-C4 74°; P2-C3-C4-O5 -20°; C3-C4-O6-H20 178°; C1-P2-C7-S8 49°	8.8

### C[P@](CC(=O)O)[C@H]1SCC[C@H]2CC[C@@H]21

conformer	shape	ΔE (kJ/mol)
1	C1-P2-C3-C4 -173°; P2-C3-C4-O5 85°; C3-C4-O6-H20 177°; C1-P2-C7-S8 -84°; P2 on C7 equatorial; C12 on C11 equatorial; C13 on C14 equatorial	0.0
2	C1-P2-C3-C4 -65°; P2-C3-C4-O5 35°; C3-C4-O6-H20 -179°; C1-P2-C7-S8 161°; P2 on C7 equatorial; C12 on C11 equatorial; C13 on C14 equatorial	0.7
3	C1-P2-C3-C4 90°; P2-C3-C4-O5 104°; C3-C4-O6-H20 179°; C1-P2-C7-S8 54°; P2 on C7 equatorial; C12 on C11 equatorial; C13 on C14 equatorial	1.3
4	C1-P2-C3-C4 175°; P2-C3-C4-O5 -98°; C3-C4-O6-H20 -179°; C1-P2-C7-S8 -82°; P2 on C7 equatorial; C12 on C11 equatorial; C13 on C14 equatorial	4.5
5	C1-P2-C3-C4 85°; P2-C3-C4-O5 102°; C3-C4-O6-H20 178°; C1-P2-C7-S8 -83°; P2 on C7 equatorial; C12 on C11 equatorial; C13 on C14 equatorial	6.5

### C[P@](CC(=O)O)[C@@H]1SCC[C@H]2CC[C@H]21

conformer	shape	ΔE (kJ/mol)
1	C1-P2-C3-C4 -53°; P2-C3-C4-O5 -80°; C3-C4-O6-H20 -178°; C1-P2-C7-S8 -71°	0.0
2	C1-P2-C3-C4 168°; P2-C3-C4-O5 -108°; C3-C4-O6-H20 -179°; C1-P2-C7-S8 41°	4.3
3	C1-P2-C3-C4 -166°; P2-C3-C4-O5 -91°; C3-C4-O6-H20 -3°; C1-P2-C7-S8 53°	7.8
4	C1-P2-C3-C4 82°; P2-C3-C4-O5 -79°; C3-C4-O6-H20 -177°; C1-P2-C7-S8 57°	10.6
5	C1-P2-C3-C4 90°; P2-C3-C4-O5 102°; C3-C4-O6-H20 179°; C1-P2-C7-S8 55°	12.5

### C[P@](CC(=O)O)c1cc(C(F)F)cc(CCc2nnc[nH]2)n1

conformer	shape	ΔE (kJ/mol)
1	C1-P2-C3-C4 -52°; P2-C3-C4-O5 -82°; C3-C4-O6-H28 -168°; C1-P2-C7-C8 177°; C8-C9-C10-F11 -149°; hydrogen bond O6-H···N19 1.89 Å	0.0
2	C1-P2-C3-C4 -167°; P2-C3-C4-O5 -11°; C3-C4-O6-H28 177°; C1-P2-C7-C8 -84°; C8-C9-C10-F11 135°; hydrogen bond N21-H···O5 1.95 Å	5.2
3	C1-P2-C3-C4 -51°; P2-C3-C4-O5 -90°; C3-C4-O6-H28 -158°; C1-P2-C7-C8 -161°; C8-C9-C10-F11 -35°; hydrogen bond O6-H···N18 1.87 Å	8.1
4	C1-P2-C3-C4 -168°; P2-C3-C4-O5 91°; C3-C4-O6-H28 177°; C1-P2-C7-C8 -141°; C8-C9-C10-F11 -156°; hydrogen bond N21-H···O5 1.98 Å	9.6
5	C1-P2-C3-C4 169°; P2-C3-C4-O5 -110°; C3-C4-O6-H28 -3°; C1-P2-C7-C8 -53°; C8-C9-C10-F11 129°; hydrogen bond O6-H···N22 1.73 Å	13.2